Conformers of C#C[C@]12CCC[C@H]1CO[C@@H](CN)S2, calculated (gas phase, atoms numbered as in the SMILES, hydrogens last, ±0.4 kJ/mol)

conformer: shape | relative energy (kJ/mol)
1: O9-C10-C11-N12 -61°; C10-C11-N12-H27 54°; C2 on C3 axial; C4 on C3 equatorial; C6 on C7 axial; C11 on C10 equatorial | 0.0
2: O9-C10-C11-N12 57°; C10-C11-N12-H27 63°; C2 on C3 axial; C4 on C3 equatorial; C6 on C7 axial; C11 on C10 equatorial | 0.3
3: O9-C10-C11-N12 -170°; C10-C11-N12-H27 -65°; C2 on C3 axial; C4 on C3 equatorial; C6 on C7 axial; C11 on C10 equatorial | 5.9
4: O9-C10-C11-N12 -75°; C10-C11-N12-H27 -81°; C2 on C3 axial; C4 on C3 equatorial; C6 on C7 axial; C11 on C10 equatorial | 11.9
5: O9-C10-C11-N12 60°; C10-C11-N12-H27 179°; C2 on C3 axial; C4 on C3 equatorial; C6 on C7 axial; C11 on C10 equatorial | 13.5